Geometry and vibrations of C=C[C@@H](NC(C)=O)S/C=C\c1ccc(C#N)cc1, C14H14N2OS (computed, gas phase, Å, at the energy minimum):

Harmonic vibrations (cm^-1): 13, 23, 40, 48, 55, 70, 85, 97, 108, 139, 162, 184, 222, 232, 255, 345, 375, 386, 404, 409, 434, 498, 506, 540, 549, 560, 603, 623, 635, 649, 658, 694, 713, 760, 780, 811, 846, 853, 876, 949, 952, 966, 975, 977, 987, 1018, 1025, 1037, 1055, 1061, 1137, 1182, 1195, 1211, 1231, 1237, 1248, 1268, 1321, 1323, 1348, 1349, 1403, 1407, 1438, 1451, 1478, 1496, 1536, 1543, 1596, 1641, 1655, 1691, 1751, 2278, 3056, 3091, 3134, 3155, 3158, 3162, 3174, 3176, 3184, 3202, 3210, 3217, 3251, 3628
Zero-point energy: 156.5 kcal/mol
Entropy at 298.15 K (vibrations below 60 cm^-1 counted as 60): 590.8 J/(mol K)
Rotational constants (GHz): 0.781, 0.154, 0.140

32
C=C[C@@H](NC(C)=O)S/C=C\c1ccc(C#N)cc1 C14H14N2OS
C -3.9392 0.3682 2.6928
H 0.3787 0.1280 -4.0088
S 1.2039 -0.2622 0.7754
H 1.9272 0.0567 -4.8440
C -3.0500 1.7250 0.9210
H -3.2018 2.4406 0.1241
H 1.2681 -1.4021 -4.0690
O 2.5545 1.2197 -2.5989
C 3.8882 -2.6565 -0.5002
C -0.6698 1.7402 0.3258
H -5.1280 1.6577 1.4520
H 4.5305 -3.3779 -0.0181
C -4.1342 1.2905 1.6618
C 3.4562 -1.5858 0.1611
C 2.0655 0.1122 -2.7282
N -5.9593 -0.4590 4.0902
C 1.3704 -0.3219 -3.9924
C -1.5752 0.3432 2.2246
H -2.5063 -0.7941 3.7872
C -5.0557 -0.0891 3.4668
H 3.1128 0.4245 -0.4931
H 1.2077 1.7068 -0.5964
H 3.6307 -2.8284 -1.5355
N 2.0970 -0.8259 -1.7337
C -1.7542 1.2510 1.1728
C 0.5410 1.2034 0.0935
H -0.5875 -0.0055 2.4849
C 2.5746 -0.5202 -0.4179
C -2.6547 -0.0968 2.9756
H 1.5532 -1.6641 -1.8479
H 3.7428 -1.4296 1.1937
H -0.8874 2.6511 -0.2192